Tautomers, computed (gas phase, 298.15 K, ±0.6 kcal/mol)

| tautomer A | tautomer B | ΔH (A to B) (kcal/mol) | ΔG (A to B) (kcal/mol) | B at equilibrium (%) |
| --- | --- | --- | --- | --- |
| CC(O)=CC(O)=Cc1ccccc1 | CC(=O)CC(=O)Cc1ccccc1 | -10.5 | -11.6 | >99 |
| CC(O)=CC(=O)Cc1ccccc1 | CC(=O)CC(=O)Cc1ccccc1 | 3.2 | 2.0 | 3 |
| C=C(O)CC(O)=Cc1ccccc1 | CC(=O)CC(=O)Cc1ccccc1 | -18.6 | -19.8 | >99 |
| CC(=O)C=C(O)Cc1ccccc1 | CC(=O)CC(=O)Cc1ccccc1 | 3.4 | 2.9 | <1 |
| C=C(O)c1ccc(-c2ccccc2)c(N(C)C)c1 | CC(=O)c1ccc(-c2ccccc2)c(N(C)C)c1 | -12.7 | -13.1 | >99 |
| CN(C)C(N=C(O)c1ccccc1)C1CC1 | CN(C)C(NC(=O)c1ccccc1)C1CC1 | -7.3 | -7.9 | >99 |
| CSC(C=CO)Cc1ccc(Cl)cc1 | CSC(CC=O)Cc1ccc(Cl)cc1 | -5.9 | -6.1 | >99 |
| CC(=O)Oc1cccc(NC(O)=CC(=N)O)c1 | CC(=O)Oc1cccc(NC(=O)CC(N)=O)c1 | -23.6 | -24.5 | >99 |
| CC(=O)Oc1cccc(N=C(O)C=C(N)O)c1 | CC(=O)Oc1cccc(NC(=O)CC(N)=O)c1 | -18.9 | -19.9 | >99 |
| C=C(O)Oc1cccc(NC(O)=CC(N)=O)c1 | CC(=O)Oc1cccc(NC(=O)CC(N)=O)c1 | -34.4 | -35.4 | >99 |
| CC(=O)Oc1cccc(NC(O)=CC(N)=O)c1 | CC(=O)Oc1cccc(NC(=O)CC(N)=O)c1 | -9.2 | -9.9 | >99 |
| C=C(O)C=C(O)OCc1ccccc1 | CC(=O)CC(=O)OCc1ccccc1 | -30.7 | -31.5 | >99 |
| CC(O)=CC(=O)OCc1ccccc1 | CC(=O)CC(=O)OCc1ccccc1 | -3.7 | -4.7 | >99 |
| C=C(O)CC(=O)OCc1ccccc1 | CC(=O)CC(=O)OCc1ccccc1 | -10.4 | -11.2 | >99 |